Geometry, calculated (isolated molecules, Å, at the energy minimum)

**CSCC(C)(O)O, C4H10O2S**

Rotational constants (GHz): 3.795, 1.406, 1.300

17
C4H10O2S
H 0.375 -1.102 -3.449
H 0.912 -1.262 0.323
H -2.138 0.380 0.351
C -0.296 0.485 2.171
O -1.364 -0.129 0.096
H -0.326 -0.548 2.510
C 0.990 -0.194 0.123
H 0.571 0.984 2.598
O -0.239 1.881 0.292
H -0.019 1.904 -0.650
H 1.866 0.194 0.640
H -1.193 0.998 2.517
H 0.444 -2.139 -2.014
S 1.302 0.072 -1.633
C 0.198 -1.143 -2.377
C -0.243 0.531 0.658
H -0.839 -0.912 -2.158

**CSCC(O)(O)C(N)=O, C4H9NO3S**

Rotational constants (GHz): 2.671, 0.859, 0.781

18
C4H9NO3S
H 2.701 0.612 0.140
H -0.041 1.676 -1.016
O 0.939 -0.739 -0.928
C -0.222 0.246 0.932
H -1.217 0.542 1.262
H 0.753 -1.683 -1.042
N -2.624 -0.694 -0.891
C -1.383 -1.199 -0.756
H 0.112 -0.600 1.530
C 2.476 0.955 1.144
O -1.109 -2.386 -0.735
O -0.582 0.944 -1.347
S 0.826 1.680 1.237
C -0.273 -0.158 -0.550
H 3.167 1.740 1.440
H -3.365 -1.334 -1.114
H -2.711 0.272 -1.152
H 2.554 0.128 1.846